# Conformers, computed (gas phase, atoms numbered as in the SMILES, hydrogens last, from a machine-learned potential, ±0.1 kcal/mol)

## CN(/C=C/S)Cc1ccc(F)cc1

conformer  shape                                                                     ΔE (kcal/mol)
1          C1-N2-C3-C4 6°; C3-C4-S5-H19 -106°; C1-N2-C6-C7 60°; N2-C6-C7-C8 65°      0.00
2          C1-N2-C3-C4 -8°; C3-C4-S5-H19 -115°; C1-N2-C6-C7 68°; N2-C6-C7-C8 -140°   0.07
3          C1-N2-C3-C4 -149°; C3-C4-S5-H19 112°; C1-N2-C6-C7 -147°; N2-C6-C7-C8 31°  0.99
4          C1-N2-C3-C4 5°; C3-C4-S5-H19 5°; C1-N2-C6-C7 57°; N2-C6-C7-C8 55°         2.40
5          C1-N2-C3-C4 -7°; C3-C4-S5-H19 0°; C1-N2-C6-C7 166°; N2-C6-C7-C8 129°      2.55

## CN(/C=C\S)Cc1ccc(F)cc1

conformer  shape                                                                    ΔE (kcal/mol)
1          C1-N2-C3-C4 -159°; C3-C4-S5-H19 14°; C1-N2-C6-C7 70°; N2-C6-C7-C8 -148°  0.00
2          C1-N2-C3-C4 -154°; C3-C4-S5-H19 15°; C1-N2-C6-C7 -62°; N2-C6-C7-C8 95°   0.14
3          C1-N2-C3-C4 -172°; C3-C4-S5-H19 148°; C1-N2-C6-C7 64°; N2-C6-C7-C8 74°   1.19
4          C1-N2-C3-C4 149°; C3-C4-S5-H19 -156°; C1-N2-C6-C7 59°; N2-C6-C7-C8 52°   2.07

## CCC(=O)Nc1cccc(S(C)(=O)=O)c1

conformer  shape                                                                      ΔE (kcal/mol)
1          C1-C2-C3-O4 0°; C2-C3-N5-C6 -179°; C3-N5-C6-C7 2°; C9-C10-S11-C12 -80°     0.00
2          C1-C2-C3-O4 14°; C2-C3-N5-C6 -177°; C3-N5-C6-C7 -2°; C9-C10-S11-C12 86°    0.01
3          C1-C2-C3-O4 -6°; C2-C3-N5-C6 176°; C3-N5-C6-C7 -164°; C9-C10-S11-C12 105°  0.64

## CC(=O)CCN(C=O)COC(C)=O

conformer  shape                                                                                  ΔE (kcal/mol)
1          C1-C2-C4-C5 -82°; C2-C4-C5-N6 -55°; C4-C5-N6-C7 93°; C5-N6-C7-O8 2°; C5-N6-C9-O10 73°  0.00
2          C1-C2-C4-C5 -118°; C2-C4-C5-N6 55°; C4-C5-N6-C7 60°; C5-N6-C7-O8 0°; C5-N6-C9-O10 69°  0.95
3          C1-C2-C4-C5 -157°; C2-C4-C5-N6 81°; C4-C5-N6-C7 83°; C5-N6-C7-O8 2°; C5-N6-C9-O10 82°  1.34
4          C1-C2-C4-C5 170°; C2-C4-C5-N6 178°; C4-C5-N6-C7 75°; C5-N6-C7-O8 2°; C5-N6-C9-O10 69°  1.72
5          C1-C2-C4-C5 77°; C2-C4-C5-N6 51°; C4-C5-N6-C7 -107°; C5-N6-C7-O8 1°; C5-N6-C9-O10 72°  1.75

## CC(=O)C/C=C/C=C/C=C/C(F)F

conformer  shape                                                                                          ΔE (kcal/mol)
1          C1-C2-C4-C5 84°; C2-C4-C5-C6 -115°; C5-C6-C7-C8 179°; C7-C8-C9-C10 179°; C9-C10-C11-F12 -125°  0.00
2          C1-C2-C4-C5 -165°; C2-C4-C5-C6 128°; C5-C6-C7-C8 180°; C7-C8-C9-C10 180°; C9-C10-C11-F12 5°    0.02
3          C1-C2-C4-C5 72°; C2-C4-C5-C6 108°; C5-C6-C7-C8 -180°; C7-C8-C9-C10 -180°; C9-C10-C11-F12 122°  0.08
4          C1-C2-C4-C5 63°; C2-C4-C5-C6 107°; C5-C6-C7-C8 180°; C7-C8-C9-C10 179°; C9-C10-C11-F12 6°      0.62
5          C1-C2-C4-C5 81°; C2-C4-C5-C6 20°; C5-C6-C7-C8 -179°; C7-C8-C9-C10 -180°; C9-C10-C11-F12 125°   0.88

## CC(=O)C/C=C/C=C\C=C/C(F)F

conformer  shape                                                                                             ΔE (kcal/mol)
1          C1-C2-C4-C5 -166°; C2-C4-C5-C6 131°; C5-C6-C7-C8 -180°; C7-C8-C9-C10 -179°; C9-C10-C11-F12 -121°  0.00
2          C1-C2-C4-C5 86°; C2-C4-C5-C6 -114°; C5-C6-C7-C8 180°; C7-C8-C9-C10 -180°; C9-C10-C11-F12 -120°    0.10
3          C1-C2-C4-C5 90°; C2-C4-C5-C6 -113°; C5-C6-C7-C8 -176°; C7-C8-C9-C10 55°; C9-C10-C11-F12 127°      0.59
4          C1-C2-C4-C5 -165°; C2-C4-C5-C6 126°; C5-C6-C7-C8 173°; C7-C8-C9-C10 -53°; C9-C10-C11-F12 118°     0.96
5          C1-C2-C4-C5 -168°; C2-C4-C5-C6 126°; C5-C6-C7-C8 -175°; C7-C8-C9-C10 54°; C9-C10-C11-F12 -118°    1.11